Reaction enthalpies from bond strengths, computed (gas phase, 298.15 K, bond dissociation enthalpies in kJ/mol, from a machine-learned potential, ±2 kJ/mol):

C=CCOC(=O)NCC#N + hydrogen sulfide, S -> C=CCS + N#CCNC(=O)O
Broken: C-O in C=CCOC(=O)NCC#N 318.7, S-H in hydrogen sulfide, S 380.5
Formed: C-S in C=CCS 252.7, O-H in N#CCNC(=O)O 468.3
ΔH = 699.2 - 721.0 = -21.8 kJ/mol

N#CC1CCCC1C#N + hydrogen fluoride, F -> N#CC1CCCC1F + hydrogen cyanide, C#N
Broken: C-C in N#CC1CCCC1C#N 486.5, F-H in hydrogen fluoride, F 570.3
Formed: C-F in N#CC1CCCC1F 470.4, C-H in hydrogen cyanide, C#N 528.3
ΔH = 1056.8 - 998.7 = 58.1 kJ/mol

COC(C)(O)C(F)(F)F + hydrogen fluoride, F -> COC(C)(O)F + fluoroform, FC(F)F
Broken: C-C in COC(C)(O)C(F)(F)F 393.5, F-H in hydrogen fluoride, F 570.3
Formed: C-F in COC(C)(O)F 515.2, C-H in fluoroform, FC(F)F 446.1
ΔH = 963.8 - 961.3 = 2.5 kJ/mol